Calculated conformers (gas phase, atoms numbered as in the SMILES, hydrogens last, ±0.4 kJ/mol):

CN(C)[C@H]1CCN(Cl)C(=O)C1

conformer: shape, relative energy (kJ/mol)
1: C1-N2-C4-C5 65°, 0.00
2: C1-N2-C4-C5 -51°, 1.67
3: C1-N2-C4-C5 62°, 11.67
4: C1-N2-C4-C5 159°, 12.00
5: C1-N2-C4-C5 -65°, 14.76

CCC(=O)N(C)CO

1: C1-C2-C3-O4 6°; C2-C3-N5-C6 -20°; C3-N5-C7-O8 68°; N5-C7-O8-H19 -70°; hydrogen bond O8-H···O4 2.28 Å, 0.00
2: C1-C2-C3-O4 -89°; C2-C3-N5-C6 -20°; C3-N5-C7-O8 68°; N5-C7-O8-H19 -70°; hydrogen bond O8-H···O4 2.25 Å, 3.20
3: C1-C2-C3-O4 -103°; C2-C3-N5-C6 21°; C3-N5-C7-O8 -67°; N5-C7-O8-H19 70°; hydrogen bond O8-H···O4 2.25 Å, 4.08

19
CCC(=O)N(C)CO conformer 1, 0.00 kJ/mol
C -0.486 -1.602 -2.225
C -0.738 -1.062 -0.829
C 0.360 -0.121 -0.382
O 1.265 0.218 -1.135
N 0.323 0.337 0.906
C -0.883 0.322 1.713
C 1.345 1.308 1.241
O 1.182 2.533 0.573
H -1.285 -2.282 -2.515
H 0.459 -2.137 -2.267
H -0.435 -0.793 -2.949
H -0.821 -1.876 -0.107
H -1.688 -0.523 -0.791
H -1.453 -0.583 1.532
H -1.517 1.187 1.508
H -0.605 0.337 2.764
H 2.313 0.868 1.009
H 1.275 1.515 2.305
H 1.387 2.350 -0.350

19
CCC(=O)N(C)CO conformer 2, 3.20 kJ/mol
C 0.181 2.334 0.171
C -0.727 1.319 0.864
C -0.921 0.096 -0.000
O -1.831 0.052 -0.822
N -0.061 -0.956 0.130
C 1.257 -0.865 0.730
C -0.280 -2.042 -0.806
O 0.019 -1.691 -2.131
H 0.266 3.241 0.766
H -0.230 2.599 -0.801
H 1.183 1.936 0.016
H -1.720 1.744 0.996
H -0.341 1.059 1.848
H 2.023 -0.706 -0.031
H 1.300 -0.049 1.442
H 1.478 -1.790 1.260
H 0.387 -2.857 -0.535
H -1.316 -2.361 -0.712
H -0.669 -1.065 -2.386

19
CCC(=O)N(C)CO conformer 3, 4.08 kJ/mol
C 1.230 -0.464 2.047
C 0.924 -1.215 0.752
C -0.385 -0.765 0.147
O -1.397 -1.452 0.246
N -0.440 0.456 -0.463
C 0.724 1.158 -0.971
C -1.727 0.795 -1.038
O -2.069 -0.012 -2.134
H 0.416 -0.595 2.758
H 2.143 -0.843 2.502
H 1.353 0.604 1.874
H 1.741 -1.102 0.039
H 0.805 -2.276 0.953
H 0.527 2.228 -0.955
H 0.955 0.863 -1.997
H 1.590 0.971 -0.347
H -2.475 0.716 -0.251
H -1.674 1.817 -1.401
H -2.241 -0.884 -1.761

C[C@](CC(N)=O)(C[N+](=O)[O-])c1c(O)ccn1CO

1: C1-C2-C3-C4 62°; C2-C3-C4-N5 108°; C3-C4-N5-H24 -174°; C1-C2-C7-N8 -160°; C2-C7-N8-O9 108°; hydrogen bond O13-H···O10 2.01 Å, 0.00
2: C1-C2-C3-C4 -48°; C2-C3-C4-N5 135°; C3-C4-N5-H24 171°; C1-C2-C7-N8 -157°; C2-C7-N8-O9 -71°; hydrogen bond O13-H···O9 2.12 Å, 9.65
3: C1-C2-C3-C4 175°; C2-C3-C4-N5 -164°; C3-C4-N5-H24 -174°; C1-C2-C7-N8 46°; C2-C7-N8-O9 -105°, 12.80
4: C1-C2-C3-C4 62°; C2-C3-C4-N5 106°; C3-C4-N5-H24 -174°; C1-C2-C7-N8 -164°; C2-C7-N8-O9 -66°; hydrogen bond O13-H···O9 2.00 Å, 14.38
5: C1-C2-C3-C4 -127°; C2-C3-C4-N5 140°; C3-C4-N5-H24 -23°; C1-C2-C7-N8 53°; C2-C7-N8-O9 -146°; hydrogen bond O18-H···O6 1.78 Å, 16.65

CC#CCC(=O)OC(=O)CCOC

1: C3-C4-C5-O6 -142°; C4-C5-O7-C8 44°; C5-O7-C8-O9 19°; O7-C8-C10-C11 -158°; C8-C10-C11-O12 72°, 0.00
2: C3-C4-C5-O6 -134°; C4-C5-O7-C8 44°; C5-O7-C8-O9 7°; O7-C8-C10-C11 64°; C8-C10-C11-O12 55°, 2.54
3: C3-C4-C5-O6 -110°; C4-C5-O7-C8 -165°; C5-O7-C8-O9 -140°; O7-C8-C10-C11 146°; C8-C10-C11-O12 -69°, 3.77
4: C3-C4-C5-O6 -3°; C4-C5-O7-C8 161°; C5-O7-C8-O9 143°; O7-C8-C10-C11 -59°; C8-C10-C11-O12 73°, 5.07
5: C3-C4-C5-O6 -110°; C4-C5-O7-C8 -169°; C5-O7-C8-O9 -128°; O7-C8-C10-C11 -131°; C8-C10-C11-O12 -173°, 7.08

FC(F)(F)OC=C=Cc1ccco1

1: F1-C2-O5-C6 -179°; C2-O5-C6-C7 -1°; C7-C8-C9-C10 -179°, 0.00
2: F1-C2-O5-C6 -178°; C2-O5-C6-C7 -5°; C7-C8-C9-C10 -5°, 1.44
3: F1-C2-O5-C6 60°; C2-O5-C6-C7 -179°; C7-C8-C9-C10 2°, 2.82
4: F1-C2-O5-C6 -60°; C2-O5-C6-C7 162°; C7-C8-C9-C10 -7°, 3.06

18
FC(F)(F)OC=C=Cc1ccco1 conformer 1, 0.00 kJ/mol
F -1.960 2.898 -2.763
C -1.326 2.315 -1.762
F -1.904 2.694 -0.623
F -1.482 0.999 -1.872
O -0.032 2.694 -1.834
C 0.858 2.186 -0.888
C 0.574 1.380 0.095
C 0.311 0.557 1.085
C 0.356 -0.884 0.989
C 0.104 -1.857 1.909
C 0.311 -3.102 1.241
C 0.671 -2.788 -0.028
O 0.705 -1.442 -0.201
H 1.847 2.564 -1.089
H 0.031 0.955 2.053
H -0.193 -1.699 2.931
H 0.206 -4.092 1.648
H 0.923 -3.376 -0.890

18
FC(F)(F)OC=C=Cc1ccco1 conformer 2, 1.44 kJ/mol
F 3.348 -2.512 -1.434
C 2.376 -1.629 -1.297
F 1.507 -1.803 -2.288
F 1.738 -1.879 -0.155
O 2.944 -0.404 -1.312
C 2.117 0.707 -1.140
C 0.817 0.707 -1.062
C -0.493 0.743 -0.967
C -1.222 0.606 0.275
C -0.864 0.329 1.560
C -2.072 0.325 2.318
C -3.070 0.595 1.440
O -2.574 0.769 0.189
H 2.723 1.597 -1.085
H -1.092 0.870 -1.862
H 0.137 0.144 1.908
H -2.185 0.140 3.372
H -4.135 0.694 1.540

18
FC(F)(F)OC=C=Cc1ccco1 conformer 3, 2.82 kJ/mol
F 3.599 -2.421 -1.795
C 2.292 -2.691 -1.845
F 1.854 -2.254 -3.029
F 2.128 -3.996 -1.790
O 1.617 -2.143 -0.818
C 1.694 -0.750 -0.741
C 1.092 -0.110 0.220
C 0.507 0.591 1.163
C -0.843 1.108 1.082
C -1.841 1.021 0.158
C -2.939 1.762 0.687
C -2.528 2.240 1.888
O -1.254 1.853 2.148
H 2.273 -0.265 -1.513
H 1.043 0.809 2.080
H -1.791 0.490 -0.776
H -3.903 1.915 0.237
H -2.999 2.841 2.644

18
FC(F)(F)OC=C=Cc1ccco1 conformer 4, 3.06 kJ/mol
F -3.047 -0.893 -3.353
C -3.103 -1.421 -2.130
F -4.353 -1.408 -1.718
F -2.704 -2.691 -2.240
O -2.365 -0.730 -1.240
C -1.004 -0.653 -1.544
C -0.253 0.255 -0.991
C 0.573 1.126 -0.457
C 1.271 0.926 0.796
C 1.215 -0.022 1.773
C 2.184 0.356 2.751
C 2.751 1.502 2.296
O 2.207 1.868 1.108
H -0.632 -1.404 -2.226
H 0.763 2.065 -0.964
H 0.558 -0.873 1.789
H 2.422 -0.151 3.668
H 3.517 2.149 2.680

CS[C@H]1CCC[C@H]1S(=O)(=O)N[C@H]1COCN1

1: C1-S2-C3-C4 144°; C6-C7-S8-O9 75°; C7-S8-N11-C12 70°; S8-N11-C12-C13 157°, 0.00
2: C1-S2-C3-C4 163°; C6-C7-S8-O9 46°; C7-S8-N11-C12 103°; S8-N11-C12-C13 86°, 11.18
3: C1-S2-C3-C4 174°; C6-C7-S8-O9 62°; C7-S8-N11-C12 105°; S8-N11-C12-C13 88°, 11.94
4: C1-S2-C3-C4 175°; C6-C7-S8-O9 -168°; C7-S8-N11-C12 -97°; S8-N11-C12-C13 -178°; hydrogen bond N16-H···O9 2.25 Å, 12.34
5: C1-S2-C3-C4 62°; C6-C7-S8-O9 64°; C7-S8-N11-C12 62°; S8-N11-C12-C13 63°, 13.05